**Calculated conformers (isolated molecules, atoms numbered as in the SMILES, hydrogens last, ±0.1 kcal/mol)**

CC(=O)C/C=C/OCN(C)C:

conformer,shape,energy above the lowest (kcal/mol)
1,C1-C2-C4-C5 -84°; C2-C4-C5-C6 115°; C5-C6-O7-C8 0°; C6-O7-C8-N9 -179°; O7-C8-N9-C10 64°,0.00
2,C1-C2-C4-C5 167°; C2-C4-C5-C6 -124°; C5-C6-O7-C8 -1°; C6-O7-C8-N9 -178°; O7-C8-N9-C10 65°,0.07
3,C1-C2-C4-C5 81°; C2-C4-C5-C6 24°; C5-C6-O7-C8 -2°; C6-O7-C8-N9 -180°; O7-C8-N9-C10 64°,1.57
4,C1-C2-C4-C5 173°; C2-C4-C5-C6 -122°; C5-C6-O7-C8 -3°; C6-O7-C8-N9 -97°; O7-C8-N9-C10 69°,1.87
5,C1-C2-C4-C5 76°; C2-C4-C5-C6 -118°; C5-C6-O7-C8 4°; C6-O7-C8-N9 -74°; O7-C8-N9-C10 -67°,1.93

CC(=O)C/C=C\OC[S@](C)=O:

conformer,shape,energy above the lowest (kcal/mol)
1,C1-C2-C4-C5 79°; C2-C4-C5-C6 -102°; C5-C6-O7-C8 -176°; C6-O7-C8-S9 75°; O7-C8-S9-C10 47°,0.00
2,C1-C2-C4-C5 74°; C2-C4-C5-C6 -105°; C5-C6-O7-C8 179°; C6-O7-C8-S9 -80°; O7-C8-S9-C10 -68°,0.55
3,C1-C2-C4-C5 76°; C2-C4-C5-C6 -102°; C5-C6-O7-C8 -178°; C6-O7-C8-S9 -79°; O7-C8-S9-C10 -176°,0.64
4,C1-C2-C4-C5 -102°; C2-C4-C5-C6 114°; C5-C6-O7-C8 -150°; C6-O7-C8-S9 69°; O7-C8-S9-C10 174°,0.66
5,C1-C2-C4-C5 174°; C2-C4-C5-C6 -135°; C5-C6-O7-C8 169°; C6-O7-C8-S9 -73°; O7-C8-S9-C10 -61°,0.70